## Conformers, computed (isolated molecules, atoms numbered as in the SMILES, hydrogens last, ±0.4 kJ/mol)

### CS[C@H]1CC(=O)N(F)C1

conformer	shape	relative energy (kJ/mol)
1	C1-S2-C3-C4 174°	0.00
2	C1-S2-C3-C4 -61°	1.70
3	C1-S2-C3-C4 -58°	3.22
4	C1-S2-C3-C4 172°	4.77

### CS[C@H]1CC(=O)N(N(C)C)C1

conformer	shape	relative energy (kJ/mol)
1	C1-S2-C3-C4 177°; C5-N7-N8-C9 -69°	0.00
2	C1-S2-C3-C4 67°; C5-N7-N8-C9 -70°	0.34
3	C1-S2-C3-C4 -60°; C5-N7-N8-C9 -59°	0.93
4	C1-S2-C3-C4 -56°; C5-N7-N8-C9 -69°	2.57
5	C1-S2-C3-C4 178°; C5-N7-N8-C9 -135°	11.72